Calculated dissociation curves (gas phase, molecules kept rigid in the shapes that they have in contact, zero with the same shapes far apart, ±0.4 kJ/mol):

CC(Br)=C=O and CC#N (acetonitrile), O···C:

distance (Å)	energy (kJ/mol)
2.73	-12.1
2.93	-18.5
3.13	-20.0
3.33	-19.1
3.53	-17.2
3.83	-14.1
4.13	-11.2
4.63	-7.6
5.13	-5.3
6.13	-2.7
7.13	-1.5
9.13	-0.7

CC(=O)CCP and CCO (ethanol), O···H:

distance (Å)	energy (kJ/mol)
1.61	-12.1
1.81	-24.9
2.01	-27.7
2.21	-26.2
2.41	-23.1
2.71	-17.9
3.01	-13.5
3.51	-8.3
4.01	-5.2
5.01	-2.2
6.01	-1.1
8.01	-0.4

C#CC[C@@H](F)Cl and Clc1ccccc1 (chlorobenzene), Cl···Cl:

distance (Å)	energy (kJ/mol)
3.59	-13.8
3.79	-20.9
3.99	-22.6
4.19	-21.5
4.39	-19.3
4.69	-15.5
4.99	-12.0
5.49	-7.6
5.99	-4.8
6.99	-2.0
7.99	-0.9
9.99	-0.2

NO (hydroxylamine) and CSSC (dimethyl disulfide), H···S:

distance (Å)	energy (kJ/mol)
1.98	-8.1
2.18	-19.7
2.38	-22.2
2.58	-20.8
2.78	-18.0
3.08	-13.4
3.38	-9.6
3.88	-5.4
4.38	-3.0
5.38	-1.0
6.38	-0.4
8.38	-0.1

C=C(C)CC[SiH3] and O (water), C···H:

distance (Å)	energy (kJ/mol)
2.03	-8.5
2.23	-16.2
2.43	-18.0
2.63	-17.0
2.83	-14.8
3.13	-11.1
3.43	-8.0
3.93	-4.4
4.43	-2.4
5.43	-0.8
6.43	-0.2
8.43	0.0

N/C=C/C1CC1 and CC=O (acetaldehyde), N···C:

distance (Å)	energy (kJ/mol)
2.78	-9.1
2.98	-20.7
3.18	-23.2
3.38	-21.8
3.58	-19.1
3.88	-14.7
4.18	-11.1
4.68	-6.8
5.18	-4.3
6.18	-1.9
7.18	-1.0
9.18	-0.3